Computed heats of reaction (gas phase, 298.15 K, ±0.6 kcal/mol)

reaction: ΔH (kcal/mol); Gibbs energy of reaction (kcal/mol)
O=C(O)N1CCCC1 + CO (methanol) -> COC(=O)N1CCCC1 + O (water): -4.0; -2.8
O=C(O)N1CCCC1 + ClCl (chlorine) -> O=C(O)N1CCCC1Cl + Cl (hydrogen chloride): -32.7; -32.0
O=C(O)N1CCCC1 + CN (methylamine) -> CNC(=O)N1CCCC1 + O (water): -3.3; -2.4
O=C(O)N1CCCC1 + ClCl (chlorine) -> O=C(O)N1CCC(Cl)C1 + Cl (hydrogen chloride): -30.1; -29.2